Computed reaction thermochemistry (isolated molecules, 298.15 K, machine-learned potential, ±0.8 kcal/mol)

reaction: ΔH (kcal/mol); ΔG (kcal/mol)
CN(CCc1ccccc1)C(=O)CC#N + ClCl -> CN(CCc1ccccc1)C(=O)C(Cl)C#N + Cl: -20.8; -19.9
CNC(=O)C(N)[SiH3] + ClCl -> NC([SiH3])C(=O)NCCl + Cl: -29.9; -28.8
NCc1cccc(C=CCC(=O)O)c1 + O -> NCc1cccc(CC(O)CC(=O)O)c1: -12.6; 1.4
CCOc1ccc(NN)c(NC)n1 + ClCl -> CNc1nc(OC(C)Cl)ccc1NN + Cl: -33.1; -32.0